Computed conformers (gas phase, atoms numbered as in the SMILES, hydrogens last, ±0.4 kJ/mol)

**CC(=O)OC[C@@H](C)C[N+](=O)[O-]**

| conformer | shape | energy above the lowest (kJ/mol) |
| --- | --- | --- |
| 1 | C1-C2-O4-C5 175°; C2-O4-C5-C6 -80°; O4-C5-C6-C7 -179°; C5-C6-C8-N9 69°; C6-C8-N9-O10 49° | 0.00 |
| 2 | C1-C2-O4-C5 179°; C2-O4-C5-C6 -179°; O4-C5-C6-C7 177°; C5-C6-C8-N9 178°; C6-C8-N9-O10 118° | 2.98 |
| 3 | C1-C2-O4-C5 178°; C2-O4-C5-C6 99°; O4-C5-C6-C7 172°; C5-C6-C8-N9 178°; C6-C8-N9-O10 114° | 3.26 |
| 4 | C1-C2-O4-C5 -177°; C2-O4-C5-C6 -98°; O4-C5-C6-C7 -58°; C5-C6-C8-N9 174°; C6-C8-N9-O10 116° | 3.43 |
| 5 | C1-C2-O4-C5 178°; C2-O4-C5-C6 -178°; O4-C5-C6-C7 -62°; C5-C6-C8-N9 59°; C6-C8-N9-O10 -111° | 3.67 |

**C=C[C@@H](C=O)OC/C=C\[N+](=O)[O-]**

| conformer | shape | energy above the lowest (kJ/mol) |
| --- | --- | --- |
| 1 | C1-C2-C3-C4 127°; C2-C3-C4-O5 -30°; C2-C3-O6-C7 71°; C3-O6-C7-C8 179°; O6-C7-C8-C9 -177° | 0.00 |
| 2 | C1-C2-C3-C4 97°; C2-C3-C4-O5 116°; C2-C3-O6-C7 168°; C3-O6-C7-C8 179°; O6-C7-C8-C9 176° | 0.45 |
| 3 | C1-C2-C3-C4 103°; C2-C3-C4-O5 -101°; C2-C3-O6-C7 171°; C3-O6-C7-C8 179°; O6-C7-C8-C9 180° | 3.49 |

**N#CCc1ccc(-c2ccncc2)o1**

| conformer | shape | energy above the lowest (kJ/mol) |
| --- | --- | --- |
| 1 | C2-C3-C4-C5 -1°; C6-C7-C8-C9 180° | 0.00 |
| 2 | C2-C3-C4-C5 118°; C6-C7-C8-C9 -176° | 2.99 |